Conformers of N#Cc1ccc(COC(=O)CCCO)cc1 (computed, isolated molecules, atoms numbered as in the SMILES, hydrogens last, ±0.1 kcal/mol):

conformer: shape, energy above the lowest (kcal/mol)
- 1: C5-C6-C7-O8 69°; C6-C7-O8-C9 77°; C7-O8-C9-O10 7°; O8-C9-C11-C12 87°; C9-C11-C12-C13 48°; hydrogen bond O14-H···O10 2.19 Å, 0.00
- 2: C5-C6-C7-O8 81°; C6-C7-O8-C9 86°; C7-O8-C9-O10 -1°; O8-C9-C11-C12 -90°; C9-C11-C12-C13 -67°; hydrogen bond O14-H···O10 2.06 Å, 1.15
- 3: C5-C6-C7-O8 104°; C6-C7-O8-C9 177°; C7-O8-C9-O10 -1°; O8-C9-C11-C12 -169°; C9-C11-C12-C13 79°; hydrogen bond O14-H···O10 2.20 Å, 1.28
- 4: C5-C6-C7-O8 97°; C6-C7-O8-C9 -84°; C7-O8-C9-O10 -3°; O8-C9-C11-C12 168°; C9-C11-C12-C13 177°, 1.50
- 5: C5-C6-C7-O8 -140°; C6-C7-O8-C9 -173°; C7-O8-C9-O10 1°; O8-C9-C11-C12 -166°; C9-C11-C12-C13 70°, 1.79